Computed conformers (gas phase, atoms numbered as in the SMILES, hydrogens last, from a machine-learned potential, ±0.004 eV):

CN[C@@H](c1ccc(CN)nc1S(C)(=O)=O)N(C)CSC:

conformer  shape                                                                                                                         energy above the lowest (eV)
1          C1-N2-C3-C4 79°; N2-C3-C4-C5 16°; C6-C7-C8-N9 -124°; C7-C8-N9-H30 -53°; N10-C11-S12-C13 84°                                   0.000
2          C1-N2-C3-C4 -53°; N2-C3-C4-C5 92°; C6-C7-C8-N9 102°; C7-C8-N9-H30 -67°; N10-C11-S12-C13 -1°; hydrogen bond N2-H···O15 2.14 Å  0.003
3          C1-N2-C3-C4 134°; N2-C3-C4-C5 74°; C6-C7-C8-N9 123°; C7-C8-N9-H30 -60°; N10-C11-S12-C13 -3°                                   0.016
4          C1-N2-C3-C4 69°; N2-C3-C4-C5 21°; C6-C7-C8-N9 144°; C7-C8-N9-H30 51°; N10-C11-S12-C13 86°                                     0.057
5          C1-N2-C3-C4 65°; N2-C3-C4-C5 64°; C6-C7-C8-N9 99°; C7-C8-N9-H30 -66°; N10-C11-S12-C13 4°                                      0.107

CN[C@@H](c1ccc(O)c2cnoc12)[C@H](C)c1ccccc1:

conformer  shape                                                                                             energy above the lowest (eV)
1          C1-N2-C3-C4 61°; N2-C3-C4-C5 -145°; C6-C7-O8-H29 0°; N2-C3-C14-C15 62°; C3-C14-C16-C17 84°        0.000
2          C1-N2-C3-C4 65°; N2-C3-C4-C5 28°; C6-C7-O8-H29 0°; N2-C3-C14-C15 66°; C3-C14-C16-C17 -92°         0.005
3          C1-N2-C3-C4 170°; N2-C3-C4-C5 37°; C6-C7-O8-H29 0°; N2-C3-C14-C15 -54°; C3-C14-C16-C17 -87°       0.043
4          C1-N2-C3-C4 59°; N2-C3-C4-C5 -121°; C6-C7-O8-H29 0°; N2-C3-C14-C15 -179°; C3-C14-C16-C17 64°      0.050
5          C1-N2-C3-C4 69°; N2-C3-C4-C5 -120°; C6-C7-O8-H29 178°; N2-C3-C14-C15 -178°; C3-C14-C16-C17 -112°  0.078

CN[C@@H](c1ccccc1Cl)[C@@H](SC)c1snc2c1NCCC2:

conformer  shape                                                                                                                             energy above the lowest (eV)
1          C1-N2-C3-C4 73°; N2-C3-C4-C5 44°; N2-C3-C11-S12 64°; C3-C11-S12-C13 175°; C3-C11-C14-S15 101°                                     0.000
2          C1-N2-C3-C4 69°; N2-C3-C4-C5 -123°; N2-C3-C11-S12 69°; C3-C11-S12-C13 -173°; C3-C11-C14-S15 112°                                  0.068
3          C1-N2-C3-C4 56°; N2-C3-C4-C5 -126°; N2-C3-C11-S12 50°; C3-C11-S12-C13 171°; C3-C11-C14-S15 115°                                   0.075
4          C1-N2-C3-C4 68°; N2-C3-C4-C5 40°; N2-C3-C11-S12 155°; C3-C11-S12-C13 -177°; C3-C11-C14-S15 95°                                    0.084
5          C1-N2-C3-C4 69°; N2-C3-C4-C5 25°; N2-C3-C11-S12 -41°; C3-C11-S12-C13 -155°; C3-C11-C14-S15 134°; hydrogen bond N19-H···N2 2.07 Å  0.084

CN[C@@H](c1ccccc1Cl)[C@H](SC)c1snc2c1NCCC2:

conformer  shape                                                                                                                           energy above the lowest (eV)
1          C1-N2-C3-C4 76°; N2-C3-C4-C5 29°; N2-C3-C11-S12 65°; C3-C11-S12-C13 173°; C3-C11-C14-S15 87°                                    0.000
2          C1-N2-C3-C4 57°; N2-C3-C4-C5 42°; N2-C3-C11-S12 -63°; C3-C11-S12-C13 178°; C3-C11-C14-S15 -93°                                  0.075
3          C1-N2-C3-C4 69°; N2-C3-C4-C5 31°; N2-C3-C11-S12 51°; C3-C11-S12-C13 60°; C3-C11-C14-S15 -132°; hydrogen bond N19-H···N2 2.08 Å  0.088
4          C1-N2-C3-C4 72°; N2-C3-C4-C5 46°; N2-C3-C11-S12 -168°; C3-C11-S12-C13 -82°; C3-C11-C14-S15 19°                                  0.097
5          C1-N2-C3-C4 158°; N2-C3-C4-C5 31°; N2-C3-C11-S12 72°; C3-C11-S12-C13 168°; C3-C11-C14-S15 86°                                   0.150

CN[C@@H](c1cnccc1NN)N(C[C@@H]1CCOC1)C(=O)OC:

conformer  shape                                                                                                                             energy above the lowest (eV)
1          C1-N2-C3-C4 175°; N2-C3-C4-C5 127°; C8-C9-N10-N11 -14°; C9-N10-N11-H32 78°; N2-C3-N12-C13 137°; hydrogen bond N10-H···N2 2.06 Å   0.000
2          C1-N2-C3-C4 68°; N2-C3-C4-C5 -141°; C8-C9-N10-N11 18°; C9-N10-N11-H32 99°; N2-C3-N12-C13 -91°; hydrogen bond N10-H···N2 1.98 Å    0.041
3          C1-N2-C3-C4 170°; N2-C3-C4-C5 136°; C8-C9-N10-N11 -14°; C9-N10-N11-H32 142°; N2-C3-N12-C13 -61°; hydrogen bond N10-H···N2 2.00 Å  0.117
4          C1-N2-C3-C4 73°; N2-C3-C4-C5 24°; C8-C9-N10-N11 15°; C9-N10-N11-H32 43°; N2-C3-N12-C13 -67°                                       0.125
5          C1-N2-C3-C4 66°; N2-C3-C4-C5 -150°; C8-C9-N10-N11 -33°; C9-N10-N11-H32 -89°; N2-C3-N12-C13 97°; hydrogen bond N10-H···N2 2.08 Å   0.262

CN[C@@H](c1conc1C)[C@@H](C(N)=O)c1cc(O)nc2nnsc12:

conformer  shape                                                                                                                            energy above the lowest (eV)
1          C1-N2-C3-C4 61°; N2-C3-C4-C5 -134°; N2-C3-C10-C11 58°; C3-C10-C11-N12 -151°; C10-C11-N12-H34 -174°                               0.000
2          C1-N2-C3-C4 63°; N2-C3-C4-C5 -147°; N2-C3-C10-C11 159°; C3-C10-C11-N12 176°; C10-C11-N12-H34 -177°                               0.045
3          C1-N2-C3-C4 69°; N2-C3-C4-C5 24°; N2-C3-C10-C11 -67°; C3-C10-C11-N12 41°; C10-C11-N12-H34 -13°; hydrogen bond N12-H···N2 2.05 Å  0.061
4          C1-N2-C3-C4 154°; N2-C3-C4-C5 -149°; N2-C3-C10-C11 163°; C3-C10-C11-N12 170°; C10-C11-N12-H34 -14°                               0.094
5          C1-N2-C3-C4 -70°; N2-C3-C4-C5 106°; N2-C3-C10-C11 53°; C3-C10-C11-N12 -152°; C10-C11-N12-H34 -171°                               0.106